## Calculated isomers (gas phase, 298.15 K)

### C7H9ClN6O3 (±0.012 eV)

{"isomer": "C[C@H]1NCN(C(=O)n2nnnc2C(=O)O)[C@H]1Cl", "relative_enthalpy_ev": 0.000}
{"isomer": "C[C@H]1NCN(C(=O)n2nnnc2C(=O)O)[C@@H]1Cl", "relative_enthalpy_ev": 0.020}

### C11H10N4O (±0.03 eV)

{"isomer": "Nc1ccnc(CC(=O)c2ccncc2)n1", "relative_enthalpy_ev": 0.000}
{"isomer": "C=Cc1cccc(NC(=O)c2cn[nH]n2)c1", "relative_enthalpy_ev": 1.009}
{"isomer": "CC(=O)c1ccccc1/C=C/n1ncnn1", "relative_enthalpy_ev": 2.021}
{"isomer": "C[C@H](C(=O)c1ccnnc1)c1cccnn1", "relative_enthalpy_ev": 2.530}

### C10H11NO2 (±0.01 eV)

{"isomer": "C(=N\\COc1ccccc1)/[C@H]1CO1", "relative_enthalpy_ev": 0.000}
{"isomer": "C(=N/COc1ccccc1)/[C@H]1CO1", "relative_enthalpy_ev": 0.158}

### C10H22BrN3 (±0.01 eV)

{"isomer": "CN[C@]1(C(C)(C)C)CN(CN)C[C@@H]1Br", "relative_enthalpy_ev": 0.000}
{"isomer": "CN[C@]1(C(C)(C)C)CN(CN)C[C@H]1Br", "relative_enthalpy_ev": 0.164}

### C9H11F3N4O (±0.03 eV)

{"isomer": "Cc1nncc(O[C@H]2CCCN2C(F)(F)F)n1", "relative_enthalpy_ev": 0.000}
{"isomer": "CC(=O)c1c(C(F)(F)F)nnc(N(C)C)c1N", "relative_enthalpy_ev": 0.283}
{"isomer": "NC(N)c1nncc2c1COC[C@H]2C(F)(F)F", "relative_enthalpy_ev": 0.313}
{"isomer": "CC(=O)[C@H](C)N(CC(F)(F)F)c1cncnn1", "relative_enthalpy_ev": 0.454}
{"isomer": "N[C@H](OC(F)(F)F)c1nccn1/C=C\\[C@@H]1CN1", "relative_enthalpy_ev": 0.870}
{"isomer": "CC(C)(C)c1nc(/C=N/O)nnc1C(F)(F)F", "relative_enthalpy_ev": 2.018}

### C16H16O2 (±0.012 eV)

{"isomer": "Cc1ccc([C@H]2CC[C@H](c3ccco3)C2=O)cc1", "relative_enthalpy_ev": 0.000}
{"isomer": "Cc1ccc([C@H]2CC[C@@H](c3ccco3)C2=O)cc1", "relative_enthalpy_ev": 0.001}

### C17H22N2O2S (±0.014 eV)

{"isomer": "COC(=O)c1ccc(S)c2c1C[C@]2(C)/C=N/[C@@H]1CCCCN1", "relative_enthalpy_ev": 0.000}
{"isomer": "COC(=O)c1ccc(S)c2c1C[C@]2(C)/C=N/[C@H]1CCCCN1", "relative_enthalpy_ev": 0.037}
{"isomer": "COC(=O)c1ccc(S)c2c1C[C@]2(C)/C=N\\[C@H]1CCCCN1", "relative_enthalpy_ev": 0.204}
{"isomer": "COC(=O)c1ccc(S)c2c1C[C@]2(C)/C=N\\[C@@H]1CCCCN1", "relative_enthalpy_ev": 0.260}

### C5H13NO2S (±0.008 eV)

{"isomer": "COC[C@H](CN)[S@](C)=O", "relative_enthalpy_ev": 0.000}
{"isomer": "COC[C@H](CN)[S@@](C)=O", "relative_enthalpy_ev": 0.012}